**Reaction energies (calculated, isolated molecules, 298.15 K, ±0.9 kcal/mol)**

| reaction | type | heat of reaction (kcal/mol) |
| --- | --- | --- |
| COC(=O)c1ccc2cccc(CN)c2c1 + water (O) → methanol (CO) + NCc1cccc2ccc(C(=O)O)cc12 | hydrolysis of the C(=O)-O bond | 5.0 |
| COC(=O)c1ccc2cccc(CN)c2c1 + chlorine (ClCl) → COC(=O)c1ccc2ccc(Cl)c(CN)c2c1 + hydrogen chloride (Cl) | chlorination of the aromatic ring | -28.9 |
| COC(=O)c1ccc2cccc(CN)c2c1 + chlorine (ClCl) → COC(=O)c1ccc2cccc(C(N)Cl)c2c1 + hydrogen chloride (Cl) | chlorination of a saturated carbon | -33.0 |
| COC(=O)c1ccc2cccc(CN)c2c1 + nitric acid (O[N+](=O)[O-]) → COC(=O)c1ccc2ccc([N+](=O)[O-])c(CN)c2c1 + water (O) | nitration of the aromatic ring with nitric acid | -27.9 |
| C=Cc1nc(Nc2cnns2)c(C#N)s1 + hydrogen bromide (Br) → N#Cc1sc(CCBr)nc1Nc1cnns1 | addition of hydrogen bromide to the C=C bond | -14.6 |
| C=Cc1nc(Nc2cnns2)c(C#N)s1 + water (O) → N#Cc1sc(CCO)nc1Nc1cnns1 | addition of water to the C=C bond | -7.9 |
| C=Cc1nc(Nc2cnns2)c(C#N)s1 + hydrogen chloride (Cl) → N#Cc1sc(CCCl)nc1Nc1cnns1 | addition of hydrogen chloride to the C=C bond | -12.4 |